Proton affinities, computed (gas phase, 298.15 K, ±0.5 kcal/mol):

C=CC=C(CO)c1cscn1:

ion formed	atom	proton affinity (kcal/mol)
C=CC=C(CO)c1csc[nH+]1	N	226.2

CSSCCO:

ion formed	atom	proton affinity (kcal/mol)
C[SH+]SCCO	S	199.5
CSSCC[OH2+]	O	197.5
CS[SH+]CCO	S	197.3

O=[N+]([O-])C1CCCS1:

ion formed	atom	proton affinity (kcal/mol)
O=[N+]([O-])C1CCC[SH+]1	S	188.2

COP(=O)(CCCCCN)OC:

ion formed	atom	proton affinity (kcal/mol)
COP(=O)(CCCCC[NH3+])OC	N	244.9

CC1CCCC(S)C1:

ion formed	atom	proton affinity (kcal/mol)
CC1CCCC([SH2+])C1	S	195.6